Enthalpies of homolysis of CC(=O)C=CN, calculated (gas phase, 298.15 K, machine-learned potential, ±0.4 kcal/mol):

{"bond": "C-H", "radicals_formed": "CC(=O)[C]=CN + [H] (hydrogen atom)", "enthalpy_of_homolysis_kcal_per_mol": 115.1}
{"bond": "C-N", "radicals_formed": "[CH]=CC(C)=O + [NH2] (amino radical)", "enthalpy_of_homolysis_kcal_per_mol": 111.1}
{"bond": "C-H", "radicals_formed": "CC(=O)C=[C]N + [H] (hydrogen atom)", "enthalpy_of_homolysis_kcal_per_mol": 108.9}
{"bond": "C-C", "radicals_formed": "C[C]=O (acetyl radical) + [CH]=CN", "enthalpy_of_homolysis_kcal_per_mol": 106.4}
{"bond": "C-H", "radicals_formed": "[CH2]C(=O)C=CN + [H] (hydrogen atom)", "enthalpy_of_homolysis_kcal_per_mol": 95.9}
{"bond": "N-H", "radicals_formed": "CC(=O)C=C[NH] + [H] (hydrogen atom)", "enthalpy_of_homolysis_kcal_per_mol": 95.5}
{"bond": "C-C", "radicals_formed": "[CH3] (methyl radical) + NC=C[C]=O", "enthalpy_of_homolysis_kcal_per_mol": 86.2}